**Calculated electron affinities of radicals (gas phase, 298.15 K, from a machine-learned potential, ±2 kJ/mol)**

radical	anion	electron affinity (kJ/mol)
COc1ccc(CCO[O])cc1	COc1ccc(CCO[O-])cc1	151.7
C=C(C)CC(C)[CH]C=O	C=C(C)CC(C)[CH-]C=O	184.1
CO[CH]C(=O)OC(=O)CCc1ccccc1	CO[CH-]C(=O)OC(=O)CCc1ccccc1	196.3
COCC(=O)OC(=O)[CH]Cc1ccccc1	COCC(=O)OC(=O)[CH-]Cc1ccccc1	237.7